## Acidities of O=[N+]([O-])c1cc2cccc(C(F)(F)F)c2[nH]1, calculated (isolated molecules, 298.15 K, ±3 kJ/mol)

ion formed: atom | deprotonation enthalpy (kJ/mol)
- O=[N+]([O-])c1cc2cccc(C(F)(F)F)c2[n-]1: N | 1365.9